## Geometry and vibrations of COC(=O)C1=C[C@@H](N)C1, C6H9NO2, computed (isolated molecules, Å, at the energy minimum)

Frequencies (harmonic, cm-1): 61, 80, 126, 146, 163, 286, 308, 329, 371, 391, 486, 539, 736, 786, 809, 848, 888, 927, 942, 1002, 1023, 1089, 1115, 1170, 1185, 1196, 1203, 1224, 1248, 1277, 1368, 1419, 1479, 1482, 1496, 1508, 1649, 1658, 1779, 3062, 3065, 3067, 3120, 3146, 3180, 3216, 3499, 3589
Zero-point energy: 92.5 kcal/mol
Entropy at 298.15 K (vibrations below 60 cm^-1 counted as 60): 399.6 J/(mol K)
Rotational constants (GHz): 4.641, 0.841, 0.744

18
COC(=O)C1=C[C@@H](N)C1 C6H9NO2
C 0.9715 -0.6840 -1.2312
H -0.0023 1.2766 -2.9492
H -1.2638 1.0095 3.8552
C -0.3463 -0.5306 -2.0844
O 1.5086 -0.3182 1.8354
H -0.0939 -0.3394 3.9016
H 0.4765 1.3064 3.5853
H 0.1258 0.0252 -3.9864
H 1.7620 -0.0005 -1.5371
C 0.1221 -0.2033 -0.0795
C 0.4387 -0.0475 1.3460
H -1.9921 0.3037 -0.5797
C -0.3460 0.6113 3.4389
H -0.7348 -1.4971 -2.4074
O -0.6040 0.4329 2.0427
C -0.9930 -0.0361 -0.8093
N -0.4038 0.3829 -3.2030
H 1.3750 -1.6918 -1.1379